# Electron affinities of radicals, computed (gas phase, 298.15 K, from a machine-learned potential, ±0.5 kcal/mol)

radical,anion,electron affinity (kcal/mol)
CON1CC[N]CC1,CON1CC[N-]CC1,22.5
O=C([N]c1cnsn1)c1ccccn1,O=C([N-]c1cnsn1)c1ccccn1,80.6
COC(=O)C(=O)[CH]C(=O)c1ccco1,COC(=O)C(=O)[CH-]C(=O)c1ccco1,76.7
CN(CCc1ccccc1)C(=O)[CH]Br,CN(CCc1ccccc1)C(=O)[CH-]Br,46.1
CC(C[O])CS(C)(=O)=O,CC(C[O-])CS(C)(=O)=O,61.2
CC([CH]S(C)(=O)=O)CO,CC([CH-]S(C)(=O)=O)CO,52.5
[CH2]S(=O)(=O)CC(C)CO,[CH2-]S(=O)(=O)CC(C)CO,58.3